Electron affinities of radicals, calculated (gas phase, 298.15 K, machine-learned potential, ±0.02 eV):

radical: anion; electron affinity (eV)
O=C([N]O)N[N+](=O)[O-]: O=C([N-]O)N[N+](=O)[O-]; 3.068
[O]NC(=O)N[N+](=O)[O-]: O=C(N[O-])N[N+](=O)[O-]; 2.464